Reaction enthalpies from bond strengths (computed, isolated molecules, 298.15 K, bond dissociation enthalpies in kJ/mol, ±2 kJ/mol)

CC(=O)OCC(C)(C)F + F → CC(C)(F)CF + CC(=O)O: ΔH 14 kJ/mol
  broken: C-O in CC(=O)OCC(C)(C)F 374, F-H in F 570
  formed: C-F in CC(C)(F)CF 473, O-H in CC(=O)O 457

CC(=O)OCC(C)(C)N(C)C + BrBr → CC(=O)OCBr + CN(C)C(C)(C)Br: ΔH -46 kJ/mol
  broken: C-C in CC(=O)OCC(C)(C)N(C)C 336, Br-Br in BrBr 192
  formed: C-Br in CC(=O)OCBr 277, C-Br in CN(C)C(C)(C)Br 297

CC(=O)OCC(C)(C)O + C → COCC(C)(C)O + CC=O: ΔH 130 kJ/mol
  broken: O-C in CC(=O)OCC(C)(C)O 415, C-H in C 438
  formed: O-C in COCC(C)(C)O 350, C-H in CC=O 373

CC(=O)OCC(C)(C)c1ccccc1 + ClCl → CC(=O)OCCl + CC(C)(Cl)c1ccccc1: ΔH -82 kJ/mol
  broken: C-C in CC(=O)OCC(C)(C)c1ccccc1 318, Cl-Cl in ClCl 242
  formed: C-Cl in CC(=O)OCCl 338, C-Cl in CC(C)(Cl)c1ccccc1 304

CC(C)(Br)CC(=O)O + Br → CBr + CC(Br)CC(=O)O: ΔH 31 kJ/mol
  broken: C-C in CC(C)(Br)CC(=O)O 372, Br-H in Br 365
  formed: C-Br in CBr 294, C-H in CC(Br)CC(=O)O 412

CC(C)(Br)CC(N)=O + OO → CC(C)(Br)CO + NC(=O)O: ΔH -285 kJ/mol
  broken: C-C in CC(C)(Br)CC(N)=O 354, O-O in OO 210
  formed: C-O in CC(C)(Br)CO 392, C-O in NC(=O)O 457

CC(C)(Br)CC=O + O → CC(C)(Br)CO + C=O: ΔH 72 kJ/mol
  broken: C-C in CC(C)(Br)CC=O 336, O-H in O 496
  formed: C-O in CC(C)(Br)CO 392, C-H in C=O 368